## Reaction enthalpies from bond strengths (computed, isolated molecules, 298.15 K, bond dissociation enthalpies in kcal/mol, ±0.5 kcal/mol)

CC(=O)OC(=O)CN + CCl -> CN + CC(=O)OC(=O)CCl: ΔH 4.7 kcal/mol
  broken: N-C in CC(=O)OC(=O)CN 81.5, C-Cl in CCl 83.6
  formed: N-C in CN 84.2, C-Cl in CC(=O)OC(=O)CCl 76.2